# Computed isomers (isolated molecules, 298.15 K)

## C6H11BO3S (±0.2 kcal/mol)

| isomer | ΔH relative to the lowest isomer listed (kcal/mol) |
| --- | --- |
| C=CO[C@@H](/C=C\SC)B(O)O | 0.0 |
| C=CO[C@@H](/C=C/SC)B(O)O | 1.1 |

## C11H8BrNO (±0.2 kcal/mol)

| isomer | ΔH relative to the lowest isomer listed (kcal/mol) |
| --- | --- |
| N#Cc1ccc([C@@H](C=O)/C=C\Br)cc1 | 0.0 |
| N#Cc1ccc([C@@H](C=O)/C=C/Br)cc1 | 1.5 |

## C9H12O4 (±0.2 kcal/mol)

| isomer | ΔH relative to the lowest isomer listed (kcal/mol) |
| --- | --- |
| CC(=O)[C@@H]1CCC(=O)[C@@H](C(=O)O)C1 | 0.0 |
| CC(=O)[C@@H]1CCC(=O)[C@H](C(=O)O)C1 | 0.5 |

## C5H12O4S (±0.5 kcal/mol)

| isomer | ΔH relative to the lowest isomer listed (kcal/mol) |
| --- | --- |
| CCC(O)(O)CS(C)(=O)=O | 0.0 |
| COCCC(O)(O)[S@@](C)=O | 26.2 |